Reaction energies (computed, isolated molecules, 298.15 K, machine-learned potential, ±3 kJ/mol):

| reaction | reaction enthalpy (kJ/mol) | Gibbs energy of reaction (kJ/mol) |
| --- | --- | --- |
| C#CN1CCC(C(C)=O)CC1 + NO (hydroxylamine) -> C#CN1CCC(C(C)=NO)CC1 + O (water) | -47.0 | -39.7 |
| C#CN1CCC(C(C)=O)CC1 + CO (methanol) -> C#CN1CCC(C(C)(O)OC)CC1 | -37.0 | 20.7 |
| CN(C)c1cc(CS(C)(=O)=O)nn1C + ClCl (chlorine) -> CN(C)c1c(Cl)c(CS(C)(=O)=O)nn1C + Cl (hydrogen chloride) | -104.1 | -103.6 |
| CC(C)(C)c1cccnc1Br + ClCl (chlorine) -> CC(C)(CCl)c1cccnc1Br + Cl (hydrogen chloride) | -120.5 | -117.6 |
| CC(C)(C)c1cccnc1Br + ClCl (chlorine) -> CC(C)(C)c1c(Cl)ccnc1Br + Cl (hydrogen chloride) | -75.9 | -72.7 |
| O=C1OC(O)CC1Cc1ccccc1 -> O=C1CC(Cc2ccccc2)C(=O)O1 + [H][H] (hydrogen) | 40.7 | 4.5 |
| O=C1OC(O)CC1Cc1ccccc1 + O[N+](=O)[O-] (nitric acid) -> O=C1OC(O)CC1Cc1cccc([N+](=O)[O-])c1 + O (water) | -125.4 | -119.8 |
| CP(CS(C)(=O)=O)n1nnc(N=C(Cl)c2ncco2)n1 + O[N+](=O)[O-] (nitric acid) -> CP(CS(C)(=O)=O)n1nnc(N=C(Cl)c2nc([N+](=O)[O-])co2)n1 + O (water) | -94.9 | -82.3 |
| CP(CS(C)(=O)=O)n1nnc(N=C(Cl)c2ncco2)n1 + [H][H] (hydrogen) -> CP(CS(C)(=O)=O)n1nnc(NC(Cl)c2ncco2)n1 | -117.6 | -81.4 |
| CSC1COC(C(C)=O)C1 + ClCl (chlorine) -> CC(=O)C1CC(SCCl)CO1 + Cl (hydrogen chloride) | -105.8 | -107.0 |
| CSC1COC(C(C)=O)C1 + O (water) -> CSC1COC(C(C)(O)O)C1 | -28.4 | 18.1 |
| C#CCCOC(=O)C=C + Br (hydrogen bromide) -> C#CCCOC(=O)C(C)Br | -65.0 | -19.8 |
| C#CCCOC(=O)C=C + C (methane) -> C#CCC (ethylacetylene) + C=CC(=O)OC | 19.5 | 10.6 |
| NC(=O)C1CCN(O)CC1 + ClCl (chlorine) -> NC(=O)C1CCN(O)CC1Cl + Cl (hydrogen chloride) | -130.1 | -125.0 |
| NC(=O)C1CCN(O)CC1 + O (water) -> N (ammonia) + O=C(O)C1CCN(O)CC1 | 2.4 | 5.3 |